Conformers of CSN1CCN(N)CC1 (computed, isolated molecules, atoms numbered as in the SMILES, hydrogens last, ±0.4 kJ/mol):

conformer,shape,energy above the lowest (kJ/mol)
1,C1-S2-N3-C4 -115°; C5-N6-N7-H17 -163°; S2 on N3 equatorial; N7 on N6 equatorial,0.00
2,C1-S2-N3-C4 117°; C5-N6-N7-H17 -163°; S2 on N3 axial; N7 on N6 equatorial,2.26
3,C1-S2-N3-C4 117°; C5-N6-N7-H17 -67°; S2 on N3 axial; N7 on N6 equatorial,13.04
4,C1-S2-N3-C4 -116°; C5-N6-N7-H17 89°; S2 on N3 axial; N7 on N6 axial,17.21
5,C1-S2-N3-C4 74°; C5-N6-N7-H17 -84°; S2 on N3 axial; N7 on N6 axial,22.51